**Computed bond dissociation enthalpies of CSc1cccc(CCCl)c1 (gas phase, 298.15 K, ±2 kJ/mol)**

bond: radicals formed; bond dissociation enthalpy (kJ/mol)
C-S: methyl radical, [CH3] + [S]c1cccc(CCCl)c1; 283.1
C-C: [CH2]c1cccc(SC)c1 + [CH2]Cl; 320.8
C-Cl: [CH2]Cc1cccc(SC)c1 + chlorine atom, [Cl]; 357.1
C-S: C[S] + ClCCc1c[c]ccc1; 361.5
C-H: CSc1cccc([CH]CCl)c1 + hydrogen atom, [H]; 373.8
C-H: [CH2]Sc1cccc(CCCl)c1 + hydrogen atom, [H]; 393.4
C-H: CSc1cccc(C[CH]Cl)c1 + hydrogen atom, [H]; 409.8
C-C: CSc1c[c]ccc1 + [CH2]CCl; 429.2
C-H: CSc1[c]c(CCCl)ccc1 + hydrogen atom, [H]; 469.1
C-H: CSc1c[c]cc(CCCl)c1 + hydrogen atom, [H]; 470.6
C-H: CSc1[c]ccc(CCCl)c1 + hydrogen atom, [H]; 470.6
C-H: CSc1cc[c]c(CCCl)c1 + hydrogen atom, [H]; 474.5